Calculated positions (Å), relaxed positions (Å), forces (eV/Å, ±0.009) and work on the way back, half of force times distance (eV), distorted molecules. Atoms in the order of the SMILES, hydrogens last

# CC(C)(C)C1=NOCC1

atom x y z x0 y0 z0 Fx Fy Fz work
C1 -1.059 1.533 0.364 -1.024 1.552 0.355 3.337 0.939 -0.813 0.071
C2 -0.415 0.159 0.745 -0.440 0.192 0.754 -2.047 1.238 2.388 0.057
C3 -1.504 -0.949 0.738 -1.549 -0.863 0.709 -2.322 3.211 -1.478 0.212
C4 0.172 0.318 2.181 0.133 0.278 2.165 0.114 -3.839 -1.024 0.083
C5 0.585 -0.186 -0.212 0.628 -0.188 -0.234 -0.695 -0.875 -3.023 0.019
N6 1.780 -0.295 0.066 1.858 -0.291 0.102 3.753 -0.039 2.334 0.188
O7 2.594 -0.692 -0.983 2.621 -0.679 -1.013 -1.219 0.280 -0.591 -0.006
C8 1.752 -0.461 -2.188 1.811 -0.487 -2.186 1.642 -2.016 0.449 0.075
C9 0.362 -0.592 -1.659 0.383 -0.547 -1.679 -1.229 2.470 -1.083 0.054
H10 -1.431 1.539 -0.643 -1.449 1.527 -0.648 -0.529 -0.118 -0.399 0.006
H11 -0.269 2.417 0.369 -0.256 2.325 0.386 -1.173 -1.953 0.071 0.083
H12 -1.768 1.848 1.057 -1.818 1.829 1.050 -1.528 0.201 1.104 0.032
H13 -2.026 -0.883 -0.288 -2.003 -0.923 -0.280 0.803 -0.568 1.391 0.026
H14 -1.160 -1.904 0.951 -1.162 -1.849 0.969 0.803 -1.732 0.234 -0.046
H15 -2.323 -0.682 1.452 -2.332 -0.605 1.423 0.761 -0.223 -0.352 -0.007
H16 -0.611 0.482 2.874 -0.658 0.562 2.860 -0.817 0.828 0.570 0.048
H17 0.948 1.045 2.173 0.930 1.017 2.220 0.619 0.311 0.396 -0.001
H18 0.517 -0.768 2.494 0.545 -0.679 2.478 0.050 2.279 -0.566 0.107
H19 2.066 0.495 -2.531 2.037 0.497 -2.607 -0.295 0.937 -0.473 0.023
H20 2.092 -1.246 -2.885 2.076 -1.262 -2.898 -0.438 0.469 0.139 -0.001
H21 -0.065 -1.555 -1.767 -0.048 -1.549 -1.740 -0.250 -1.097 0.085 -0.004
H22 -0.333 0.117 -2.204 -0.283 0.144 -2.189 0.657 -0.705 0.639 0.012

Sum of the work: 1.031 eV. Energy above the relaxed shape: 1.042 eV

# N#Cc1cccc(CN)c1

atom x y z x0 y0 z0 Fx Fy Fz work
N1 -1.583 2.548 3.249 -1.583 2.548 3.249 -0.255 0.199 0.097 0.000
C2 -1.327 1.977 2.275 -1.327 1.977 2.275 0.218 0.750 2.092 0.000
C3 -0.922 1.261 1.178 -1.007 1.268 1.070 -4.434 0.386 -5.627 0.494
C4 -1.866 1.338 -0.027 -1.866 1.338 -0.027 1.886 -0.409 1.795 0.000
C5 -1.547 0.634 -1.180 -1.547 0.634 -1.180 -0.413 0.584 0.721 0.000
C6 -0.386 -0.126 -1.243 -0.386 -0.126 -1.243 0.664 -0.302 0.318 0.000
C7 0.479 -0.196 -0.150 0.479 -0.196 -0.150 -0.319 -0.141 -0.786 0.000
C8 1.758 -0.991 -0.228 1.758 -0.991 -0.228 -0.021 0.002 0.010 0.000
N9 1.562 -2.231 -0.973 1.562 -2.231 -0.973 0.016 0.014 0.006 0.000
C10 0.158 0.501 1.009 0.158 0.501 1.009 2.276 -0.881 1.269 0.000
H11 -2.767 1.930 0.034 -2.767 1.930 0.034 0.027 0.037 0.125 0.000
H12 -2.208 0.680 -2.034 -2.208 0.680 -2.034 -0.026 0.017 0.018 0.000
H13 -0.141 -0.685 -2.135 -0.141 -0.685 -2.135 0.012 0.000 0.005 0.000
H14 2.504 -0.402 -0.766 2.504 -0.402 -0.766 0.010 0.001 0.009 0.000
H15 2.140 -1.136 0.788 2.140 -1.136 0.788 0.002 -0.002 0.010 0.000
H16 2.448 -2.697 -1.114 2.448 -2.697 -1.114 -0.017 0.006 0.003 0.000
H17 0.974 -2.864 -0.447 0.974 -2.864 -0.447 0.002 0.002 -0.004 0.000
H18 0.807 0.453 1.873 0.807 0.453 1.873 0.372 -0.266 -0.065 0.000

Sum of the work: 0.494 eV. Energy above the relaxed shape: 0.535 eV

# C[S@](=O)C[C@](C)(N)O

atom x y z x0 y0 z0 Fx Fy Fz work
C1 -0.965 0.384 -2.739 -0.938 0.348 -2.779 2.274 -2.789 -0.141 0.084
S2 -1.425 0.070 -1.049 -1.413 0.092 -1.071 0.329 -0.297 -0.959 0.009
O3 -1.727 1.425 -0.553 -1.713 1.444 -0.503 -0.273 0.832 0.954 0.030
C4 0.221 -0.382 -0.487 0.229 -0.354 -0.461 0.324 2.656 1.595 0.059
C5 0.352 -0.041 1.057 0.351 -0.069 1.045 -0.569 -0.962 -0.614 0.017
C6 1.636 -0.685 1.565 1.645 -0.661 1.565 -0.626 0.999 -0.432 0.009
N7 -0.770 -0.678 1.749 -0.763 -0.687 1.737 1.937 -0.661 0.118 0.009
O8 0.431 1.372 1.244 0.451 1.330 1.248 2.044 -1.653 1.007 0.057
H9 -0.182 1.123 -2.791 -0.194 1.140 -2.817 0.069 0.425 0.223 0.000
H10 -0.523 -0.585 -3.176 -0.543 -0.584 -3.181 -0.768 1.283 0.537 0.007
H11 -1.807 0.657 -3.275 -1.833 0.639 -3.322 -1.608 0.567 -0.974 0.039
H12 1.012 0.236 -0.943 0.976 0.232 -0.994 -0.454 -0.309 -0.291 0.016
H13 0.346 -1.403 -0.658 0.357 -1.417 -0.665 0.266 -1.690 -0.255 0.014
H14 2.465 -0.263 1.039 2.490 -0.257 1.011 0.593 0.190 -0.349 0.013
H15 1.735 -0.409 2.587 1.764 -0.385 2.612 0.191 0.087 0.975 0.016
H16 1.634 -1.750 1.459 1.633 -1.745 1.477 -0.183 -0.528 -0.084 -0.002
H17 -0.587 -0.688 2.747 -0.591 -0.642 2.733 -0.133 0.114 -0.143 0.004
H18 -1.583 -0.168 1.581 -1.609 -0.154 1.573 -1.638 0.939 -0.105 0.028
H19 -0.304 1.758 0.828 -0.304 1.732 0.791 -1.777 0.799 -1.062 0.009

Sum of the work: 0.420 eV. Energy above the relaxed shape: 0.417 eV

# O=C(O)[C@H](F)NO

atom x y z x0 y0 z0 Fx Fy Fz work
O1 -1.821 -0.240 -0.911 -1.821 -0.240 -0.911 -0.006 0.012 0.003 0.000
C2 -0.838 -0.799 -0.512 -0.838 -0.799 -0.512 -0.020 0.033 -0.027 0.000
O3 -0.476 -2.040 -0.854 -0.476 -2.040 -0.854 -0.001 0.002 -0.004 0.000
C4 0.145 -0.169 0.465 0.145 -0.169 0.465 0.293 0.227 0.245 0.000
F5 -0.500 -0.109 1.693 -0.500 -0.109 1.693 -0.021 -0.034 0.018 0.000
N6 0.477 1.102 -0.056 0.477 1.102 -0.056 0.942 0.351 -0.094 0.000
O7 1.456 1.778 0.780 1.365 1.753 0.846 -8.089 -2.497 5.409 0.578
H8 -1.151 -2.372 -1.462 -1.151 -2.372 -1.462 0.016 0.014 0.019 0.000
H9 1.041 -0.766 0.600 1.041 -0.766 0.600 0.007 -0.023 -0.014 0.000
H10 -0.360 1.675 -0.096 -0.360 1.675 -0.096 0.177 0.197 0.170 0.000
H11 2.117 1.965 0.288 2.117 1.965 0.288 6.701 1.718 -5.726 0.000

Sum of the work: 0.578 eV. Energy above the relaxed shape: 0.509 eV

# CC(=O)N(F)C(=O)O

atom x y z x0 y0 z0 Fx Fy Fz work
C1 1.510 -0.525 1.087 1.402 -0.595 1.083 -2.078 -17.725 -5.810 0.744
C2 0.577 -0.478 -0.155 0.553 -0.331 -0.117 -4.148 5.777 14.897 0.757
O3 0.763 -0.565 -1.213 0.824 -0.696 -1.251 4.769 -3.927 -15.748 0.702
N4 -0.604 0.418 0.078 -0.606 0.376 0.102 2.979 -2.468 -7.488 -0.041
F5 -0.934 0.487 1.253 -0.845 0.739 1.396 -2.807 0.857 7.921 0.549
C6 -1.625 0.716 -0.896 -1.639 0.777 -0.802 -2.375 4.477 3.427 0.314
O7 -2.592 1.393 -0.295 -2.591 1.373 -0.419 3.779 -3.704 -4.468 0.316
O8 -1.248 0.624 -2.219 -1.384 0.408 -2.042 0.520 -1.554 2.580 0.361
H9 0.973 -1.277 1.895 0.846 -1.179 1.814 1.159 1.971 -1.873 0.099
H10 1.582 0.262 1.468 1.687 0.342 1.556 1.918 11.991 5.459 0.821
H11 2.407 -1.258 0.700 2.281 -1.138 0.754 -1.653 2.683 1.227 0.298
H12 -0.395 0.007 -2.187 -0.528 -0.077 -2.072 -2.061 1.621 -0.124 0.062

Sum of the work: 4.982 eV. Energy above the relaxed shape: 5.034 eV

# C#CCC(=O)CCc1ccccc1

atom x y z x0 y0 z0 Fx Fy Fz work
C1 -2.313 -3.739 -1.476 -2.313 -3.672 -1.535 6.971 4.559 7.816 -0.078
C2 -1.502 -3.182 -0.596 -1.640 -3.233 -0.637 -6.729 -4.559 -7.632 0.737
C3 -0.725 -2.768 0.474 -0.807 -2.700 0.436 1.914 1.408 0.267 -0.036
C4 0.483 -1.819 0.036 0.372 -1.863 -0.049 -11.631 -0.378 -5.993 0.909
O5 1.451 -1.872 0.558 1.433 -1.925 0.526 9.758 0.169 4.635 -0.166
C6 0.050 -0.851 -1.240 0.141 -0.957 -1.237 10.395 -5.680 0.185 0.774
C7 1.043 0.245 -1.182 1.094 0.235 -1.266 1.256 1.790 -1.966 0.106
C8 0.754 1.220 -0.006 0.763 1.239 -0.194 -6.824 -1.273 -16.010 1.462
C9 1.409 1.267 0.992 1.449 1.255 1.020 6.876 -1.005 9.303 0.274
C10 1.123 2.122 1.943 1.106 2.165 2.016 -4.153 6.872 3.858 0.324
C11 0.077 3.194 1.850 0.069 3.068 1.813 3.781 -5.873 -4.940 0.446
C12 -0.425 3.157 0.496 -0.623 3.060 0.607 -4.188 3.027 3.790 0.478
C13 -0.189 2.174 -0.403 -0.277 2.151 -0.386 -0.210 0.861 0.384 0.003
H14 -2.896 -4.042 -2.223 -2.910 -4.064 -2.320 -1.921 -1.033 -2.492 0.146
H15 -1.315 -2.071 1.026 -1.410 -2.041 1.068 -0.476 0.258 1.126 0.050
H16 -0.394 -3.635 1.013 -0.417 -3.496 1.065 0.343 -0.016 0.728 0.014
H17 -0.844 -0.598 -1.287 -0.900 -0.632 -1.243 -8.128 2.196 -0.017 0.190
H18 0.301 -1.533 -2.193 0.265 -1.581 -2.128 -0.711 1.256 2.014 0.048
H19 1.030 0.698 -2.305 1.026 0.711 -2.244 0.062 -0.129 2.816 0.085
H20 2.097 -0.073 -1.050 2.115 -0.123 -1.140 -0.725 -0.451 -0.176 0.013
H21 2.191 0.636 1.235 2.249 0.546 1.182 1.419 -1.605 -0.066 0.115
H22 1.525 2.227 2.898 1.650 2.167 2.950 1.477 -0.840 1.282 0.151
H23 -0.095 3.722 2.709 -0.197 3.775 2.586 -0.894 1.738 1.387 0.006
H24 -1.394 3.769 0.424 -1.427 3.762 0.438 1.700 -0.330 -0.782 -0.032
H25 -0.723 2.318 -1.359 -0.813 2.153 -1.328 0.634 -0.964 0.481 0.058

Sum of the work: 6.076 eV. Energy above the relaxed shape: 5.803 eV